**Bond dissociation enthalpies of COC(C)(N)OC (calculated, gas phase, 298.15 K, machine-learned potential, ±0.4 kcal/mol)**

bond: radicals formed; bond dissociation enthalpy (kcal/mol)
C-O: [CH3] + COC(C)(N)[O]; 82.1
C-C: CO[C](N)OC + [CH3]; 87.4
C-O: C[O] + CO[C](C)N; 89.5
C-N: CO[C](C)OC + [NH2]; 90.1
C-H: [CH2]OC(C)(N)OC + [H]; 96.0
C-H: [CH2]C(N)(OC)OC + [H]; 102.7
N-H: COC(C)([NH])OC + [H]; 103.2